# Electron affinities of radicals (calculated, gas phase, 298.15 K, ±2 kJ/mol)

| radical | anion | electron affinity (kJ/mol) |
| --- | --- | --- |
| COC([CH]S(C)(=O)=O)(OC)c1ccco1 | COC([CH-]S(C)(=O)=O)(OC)c1ccco1 | 228 |
| [CH2]S(=O)(=O)CC(OC)(OC)c1ccco1 | [CH2-]S(=O)(=O)CC(OC)(OC)c1ccco1 | 225 |
| COC([CH]S(C)(=O)=O)OC | COC([CH-]S(C)(=O)=O)OC | 239 |
| [CH2]S(=O)(=O)CC(OC)OC | [CH2-]S(=O)(=O)CC(OC)OC | 219 |
| COC([CH]S(C)=O)(OC)SC | COC([CH-]S(C)=O)(OC)SC | 204 |
| [CH2]S(=O)CC(OC)(OC)SC | [CH2-]S(=O)CC(OC)(OC)SC | 184 |
| COC([CH]S(C)=O)OC | COC([CH-]S(C)=O)OC | 189 |
| [CH2]S(=O)CC(OC)OC | [CH2-]S(=O)CC(OC)OC | 186 |